Calculated conformers of OB(O)[C@@H]1CCC[C@@H](OC(F)(F)F)C1 (isolated molecules, atoms numbered as in the SMILES, hydrogens last, ±0.1 kcal/mol)

conformer,shape,ΔE (kcal/mol)
1,H15-O1-B2-O3 -180°; O1-B2-O3-H16 -1°; O1-B2-C4-C5 -40°; C7-C8-O9-C10 -127°; C8-O9-C10-F11 62°; B2 on C4 axial; O9 on C8 equatorial,0.00
2,H15-O1-B2-O3 0°; O1-B2-O3-H16 -179°; O1-B2-C4-C5 16°; C7-C8-O9-C10 -134°; C8-O9-C10-F11 -177°; B2 on C4 equatorial; O9 on C8 axial,0.08
3,H15-O1-B2-O3 0°; O1-B2-O3-H16 180°; O1-B2-C4-C5 46°; C7-C8-O9-C10 -129°; C8-O9-C10-F11 -178°; B2 on C4 axial; O9 on C8 equatorial,1.18
4,H15-O1-B2-O3 0°; O1-B2-O3-H16 0°; O1-B2-C4-C5 113°; C7-C8-O9-C10 -123°; C8-O9-C10-F11 -179°; B2 on C4 equatorial; O9 on C8 axial,2.51